Enthalpies of isomers, calculated (isolated molecules, 298.15 K)

C13H28N2OSi (±0.3 kcal/mol):

isomer: relative enthalpy (kcal/mol)
- C[C@@]1([Si](C)(C)C)CC[C@H]2NCCC[C@@H]2[C@@H]1NO: 0.0
- C[C@@]1([Si](C)(C)C)CC[C@@H]2NCCC[C@@H]2[C@@H]1NO: 4.2
- C[C@@]1([Si](C)(C)C)CC[C@@H]2NCCC[C@@H]2[C@H]1NO: 6.1
- C[C@@]1([Si](C)(C)C)CC[C@@H]2NCCC[C@H]2[C@@H]1NO: 6.2

C18H27BrN2O (±0.3 kcal/mol):

- CC(C)[C@@]12CCC[C@]1(N(CN)c1cccc(Br)c1)CCOC2: 0.0
- CC(C)[C@@]12CCC[C@@]1(N(CN)c1cccc(Br)c1)CCOC2: 12.8

C11H12O2 (±0.6 kcal/mol):

- C[C@@H]1C[C@H](c2ccccc2)OC1=O: 0.0
- CC(C)C(=O)C(=O)c1ccccc1: 14.9
- CC(=O)CC=C=CCc1ccco1: 64.5
- C#CC[C@@H](CC=O)Cc1ccco1: 70.6
- COCC=C=COc1ccccc1: 75.8

C9H14O3 (±0.2 kcal/mol):

- CC(=O)[C@@H]1CCC[C@@H](C(=O)O)C1: 0.0
- CC(=O)[C@@H]1CCC[C@H](C(=O)O)C1: 0.1

C5H9NO3 (±0.19 kcal/mol):

- CC(=O)N/C=C\COO: 0.0
- CC(=O)N/C=C/COO: 1.2

C13H27N (±0.2 kcal/mol):

- C[C@@H](CN)[C@@H]1CCCC[C@H]1C(C)(C)C: 0.0
- C[C@@H](CN)[C@H]1CCCC[C@@H]1C(C)(C)C: 0.0
- C[C@@H](CN)[C@H]1CCCC[C@H]1C(C)(C)C: 2.3
- C[C@@H](CN)[C@@H]1CCCC[C@@H]1C(C)(C)C: 4.5

C5H13N5O (±0.2 kcal/mol):

- ON[C@@H]1NC[C@@H]2NCN[C@@H]2N1: 0.0
- ON[C@@H]1NC[C@H]2NCN[C@H]2N1: 1.3
- ON[C@@H]1NC[C@H]2NCN[C@@H]2N1: 4.8
- ON[C@@H]1NC[C@@H]2NCN[C@H]2N1: 5.9

C8H8O2S (±0.2 kcal/mol):

- O=C(/C=C/CO)c1cccs1: 0.0
- O=C(/C=C\CO)c1cccs1: 0.4